Reaction energies, computed (gas phase, 298.15 K, ±0.5 kcal/mol):

reaction	type	reaction enthalpy (kcal/mol)	ΔG (kcal/mol)
[O-][O+]=CC1CO1 + chlorine, ClCl ⇌ [O-][O+]=CC1(Cl)CO1 + hydrogen chloride, Cl	chlorination of a saturated carbon	-25.5	-24.9
[O-][O+]=CCO + chlorine, ClCl ⇌ [O-][O+]=CC(O)Cl + hydrogen chloride, Cl	chlorination of a saturated carbon	-30.3	-29.9
BrCC1CCC1 + hydrogen, [H][H] ⇌ CCCCCBr	opening of the four-membered ring with hydrogen	-33.5	-26.5
BrCC1CO1 ⇌ C=C1CO1 + hydrogen bromide, Br	loss of hydrogen bromide	22.6	12.2
BrCc1ccco1 + hydrogen chloride, Cl ⇌ 2-chloromethylfuran, ClCc1ccco1 + hydrogen bromide, Br	exchange of bromine for chlorine	3.8	3.7